Calculated geometry (gas phase, Å, at the energy minimum)

NNc1cnsc1/C=N\O, C4H6N4OS:

16
NNc1cnsc1/C=N\O
C 0.1942 -0.7756 1.7111
C -0.0592 0.1219 0.6439
N 0.7653 -1.9205 1.3820
H -0.0689 1.2524 -1.8739
N -1.3840 1.6552 1.9480
N 0.6695 -0.2043 -2.9874
H -1.9078 0.8301 2.2217
H 1.4099 -1.7197 -3.7801
C 0.3776 -0.4247 -0.5564
H -0.7581 1.8976 2.7029
S 1.0324 -1.9791 -0.2256
H -1.1022 1.7243 -0.0164
C 0.3116 0.2397 -1.8367
H -0.0357 -0.5867 2.7489
O 1.1638 -1.5046 -2.8775
N -0.6084 1.3940 0.7954

Rotational constants (GHz): 1.953, 0.898, 0.620

C[C@H](F)S, C2H5FS:

9
C[C@H](F)S
H 0.9902 1.4260 0.1884
F -1.5111 -0.6904 -0.1845
H -0.7345 1.7501 -0.0632
H 0.7268 -2.4553 -0.4669
S 0.9100 -1.4977 0.4479
C -0.1888 -0.2924 -0.3155
H 0.0160 -0.2467 -1.3823
H -0.1926 0.9583 1.4232
C -0.0159 1.0481 0.3530

Rotational constants (GHz): 8.773, 4.619, 3.296

C#C/C=C/C=C/c1ccco1, C10H8O:

19
C#C/C=C/C=C/c1ccco1
C -0.1541 -0.5594 -1.7656
C -0.1401 -1.6842 -3.7013
C 0.3117 0.7781 2.9474
H -0.8682 0.4430 -3.5603
C -0.2613 0.3606 -0.6674
H 0.4864 -0.8923 0.8479
C 0.1884 1.7190 4.0043
H 0.0058 3.1953 5.7190
O 0.3382 -1.8084 -1.5219
C 0.0904 0.0865 0.6048
H -0.4327 2.0245 1.4282
H -0.6577 1.3369 -0.9184
C -0.0369 1.0454 1.6722
H 0.7082 -0.1978 3.2006
C -0.4621 -0.4349 -3.0900
H -0.2486 -1.9589 -4.7349
H 0.7020 -3.4824 -2.6781
C 0.3378 -2.4725 -2.7072
C 0.0930 2.5016 4.9205

Rotational constants (GHz): 6.675, 0.354, 0.336

C#C/C=C\C=C/c1ccco1, C10H8O:

19
C#C/C=C\C=C/c1ccco1
O -1.6869 -0.5612 0.4605
C 0.1032 1.0956 0.4692
H -4.2658 0.6381 2.0727
H -2.1024 2.3188 1.9441
C 3.2411 -0.8183 -1.7491
H 0.3344 2.0904 0.8275
C -3.3185 0.4563 1.5986
H 1.9950 0.9729 -0.3861
C -1.2236 0.6696 0.8294
C 1.9897 -1.4458 -1.4961
H 5.2547 0.1374 -2.1808
C -2.1928 1.3296 1.5313
C 1.0607 0.4480 -0.2314
H -3.4577 -1.5940 0.7226
C 4.3131 -0.3095 -1.9798
C 0.9798 -0.8758 -0.8019
H 0.0705 -1.4412 -0.6704
C -2.9553 -0.6691 0.9362
H 1.8608 -2.4419 -1.8965

Rotational constants (GHz): 4.351, 0.470, 0.424

CP(C)c1cc(OC#C[C@H]2CCCC[C@@H]2CN)nn1C(=O)O, C15H22N3O3P:

44
CP(C)c1cc(OC#C[C@H]2CCCC[C@@H]2CN)nn1C(=O)O
H 1.2715 5.0679 2.7863
H -2.6011 -1.7892 -3.7764
C -1.2918 -0.2683 -1.9250
H -2.5427 -0.2787 -0.3128
N 0.4520 1.9504 1.9258
H 2.2255 5.5119 4.2235
C 1.4031 -1.5007 0.3001
H 0.0565 4.3068 5.7977
H -0.5090 2.6903 5.3913
O -0.5390 4.0026 1.9703
H -0.7066 4.0192 4.2165
C 1.3080 2.0030 3.0146
C -0.0168 -4.0945 -3.6897
H -2.1205 -4.1506 -3.2607
C 0.4663 -3.7384 -2.2894
C -1.5673 -2.1132 -3.6396
H 2.7682 0.5043 3.6784
C -0.0620 3.5946 4.9804
C 0.3430 -2.2320 -2.0378
O 1.9519 -1.0900 1.4257
H 2.9853 4.5906 2.9300
C 2.0152 0.8194 2.9795
H -1.7541 -3.8229 -4.9452
N -1.6092 0.0499 -0.5279
C -0.4818 2.9186 1.4564
H -2.0939 0.1354 -2.5436
H -0.1290 -4.2671 -1.5398
H -0.9624 -1.5494 -4.3581
O -1.2359 2.5471 0.4560
H 0.6479 -3.6324 -4.4255
C -1.4412 -3.6058 -3.9232
H 1.5030 -4.0452 -2.1490
P 1.6180 3.2051 4.3626
C -1.1125 -1.7632 -2.2241
H -1.7371 -2.3232 -1.5171
C 1.5287 0.1402 1.8501
C 2.0514 4.7441 3.4688
H -0.3815 0.2718 -2.1948
N 0.5984 0.7999 1.2157
C 0.9000 -1.8575 -0.7331
H 0.9378 -1.7163 -2.8020
H -0.9678 -0.4488 0.0770
H 0.0442 -5.1725 -3.8421
H -1.2123 1.5868 0.1499

Rotational constants (GHz): 0.679, 0.112, 0.100